Computed reaction thermochemistry (gas phase, 298.15 K, from a machine-learned potential, ±3 kJ/mol)

| reaction | type | heat of reaction (kJ/mol) |
| --- | --- | --- |
| CC(=O)NC(O)C(=O)CCC(C)(O)C#N -> CC(=O)CCC(=O)C(O)NC(C)=O + hydrogen cyanide (C#N) | reverse of the addition of hydrogen cyanide to the carbonyl group | 32.7 |
| CC(=O)CCC(=NO)C(O)NC(C)=O + water (O) -> CC(=O)CCC(=O)C(O)NC(C)=O + hydroxylamine (NO) | reverse of the oxime formation | 41.7 |
| CC(=O)NC(=O)C(=O)CC(C)C + hydrogen ([H][H]) -> CC(=O)NC(O)C(=O)CC(C)C | reverse of the loss of hydrogen from the alcohol | -48.1 |
| CC(=O)NC(O)C(CC(C)C)=NO + water (O) -> CC(=O)NC(O)C(=O)CC(C)C + hydroxylamine (NO) | reverse of the oxime formation | 35.0 |